## Conformers, computed (gas phase, atoms numbered as in the SMILES, hydrogens last, ±0.1 kcal/mol)

### CS[C@@H]1[C@@H](C)[C@@H]2NC[C@@H]3CCCCC[C@]32CC[C@@]1(NN)C(N)=O

conformer: shape, relative energy (kcal/mol)
- 1: C1-S2-C3-C4 -121°; C17-C18-N19-N20 178°; C18-N19-N20-H52 -12°; C17-C18-C21-N22 -110°; C18-C21-N22-H54 -19°, 0.00
- 2: C1-S2-C3-C4 -97°; C17-C18-N19-N20 -177°; C18-N19-N20-H52 158°; C17-C18-C21-N22 68°; C18-C21-N22-H54 170°, 0.88
- 3: C1-S2-C3-C4 -71°; C17-C18-N19-N20 54°; C18-N19-N20-H52 162°; C17-C18-C21-N22 -103°; C18-C21-N22-H54 173°; hydrogen bond N19-H···N7 2.04 Å, 0.95
- 4: C1-S2-C3-C4 -119°; C17-C18-N19-N20 55°; C18-N19-N20-H52 -86°; C17-C18-C21-N22 -100°; C18-C21-N22-H54 15°, 2.91
- 5: C1-S2-C3-C4 -138°; C17-C18-N19-N20 58°; C18-N19-N20-H52 -155°; C17-C18-C21-N22 -134°; C18-C21-N22-H54 -170°, 4.32

### CS[C@@H]1[C@@H](C)[C@H]2NC[C@@H]3CCCCC[C@@]32CC[C@]1(NN)C(N)=O

- 1: C1-S2-C3-C4 -92°; C17-C18-N19-N20 -70°; C18-N19-N20-H52 85°; C17-C18-C21-N22 145°; C18-C21-N22-H54 19°, 0.00
- 2: C1-S2-C3-C4 -103°; C17-C18-N19-N20 -65°; C18-N19-N20-H52 136°; C17-C18-C21-N22 57°; C18-C21-N22-H54 174°, 1.18
- 3: C1-S2-C3-C4 -140°; C17-C18-N19-N20 -65°; C18-N19-N20-H52 -30°; C17-C18-C21-N22 -167°; C18-C21-N22-H54 -168°, 1.19
- 4: C1-S2-C3-C4 -103°; C17-C18-N19-N20 -177°; C18-N19-N20-H52 -20°; C17-C18-C21-N22 77°; C18-C21-N22-H54 2°, 3.37

### CS[C@@H]1[C@@H](C)[C@H]2NC[C@H]3CCCCC[C@@]32CC[C@]1(NN)C(N)=O

- 1: C1-S2-C3-C4 -102°; C17-C18-N19-N20 -66°; C18-N19-N20-H52 139°; C17-C18-C21-N22 63°; C18-C21-N22-H54 10°, 0.00
- 2: C1-S2-C3-C4 71°; C17-C18-N19-N20 59°; C18-N19-N20-H52 -155°; C17-C18-C21-N22 99°; C18-C21-N22-H54 -6°, 0.08
- 3: C1-S2-C3-C4 66°; C17-C18-N19-N20 -66°; C18-N19-N20-H52 -166°; C17-C18-C21-N22 114°; C18-C21-N22-H54 -24°, 2.53
- 4: C1-S2-C3-C4 57°; C17-C18-N19-N20 -63°; C18-N19-N20-H52 -86°; C17-C18-C21-N22 140°; C18-C21-N22-H54 169°, 2.99
- 5: C1-S2-C3-C4 -137°; C17-C18-N19-N20 -49°; C18-N19-N20-H52 -69°; C17-C18-C21-N22 139°; C18-C21-N22-H54 165°, 3.43